Enthalpies of homolysis (computed, isolated molecules, 298.15 K, some bonds left out, machine-learned potential, ±1.9 kJ/mol)

C#Cc1nnsn1

bond: radicals formed | enthalpy of homolysis (kJ/mol)
C-C: [C]#C + [c]1nnsn1 | 586
C-H: [C]#Cc1nnsn1 + hydrogen atom, [H] | 563

C#Cc1noc(Cl)n1

C-C: [C]#C + Clc1n[c]no1 | 596
C-Cl: C#Cc1n[c]on1 + chlorine atom, [Cl] | 414
C-H: [C]#Cc1noc(Cl)n1 + hydrogen atom, [H] | 564

C#Cc1oc(F)nc1O

C-C: [C]#C + Oc1[c]oc(F)n1 | 623
C-F: C#Cc1o[c]nc1O + fluorine atom, [F] | 548
C-O: C#Cc1[c]nc(F)o1 + hydroxyl radical, [OH] | 500
C-H: [C]#Cc1oc(F)nc1O + hydrogen atom, [H] | 505
O-H: C#Cc1oc(F)nc1[O] + hydrogen atom, [H] | 327

C#Cc1oncc1O

C-C: [C]#C + Oc1[c]onc1 | 617
C-O: C#Cc1[c]cno1 + hydroxyl radical, [OH] | 484
C-H: [C]#Cc1oncc1O + hydrogen atom, [H] | 521
C-H: C#Cc1on[c]c1O + hydrogen atom, [H] | 494
O-H: C#Cc1oncc1[O] + hydrogen atom, [H] | 347

C#Cn1cnc(C)c1

C-C: C#Cn1c[c]nc1 + methyl radical, [CH3] | 461
C-H: [C]#Cn1cnc(C)c1 + hydrogen atom, [H] | 524
C-H: C#Cn1[c]nc(C)c1 + hydrogen atom, [H] | 493
C-H: C#Cn1cnc([CH2])c1 + hydrogen atom, [H] | 380
C-H: C#Cn1[c]c(C)nc1 + hydrogen atom, [H] | 508

C#Cn1cnc(CN)n1

C-N: [C]#C + NCC1=N[N]C=N1 | 492
C-C: C#Cn1cn[c]n1 + [CH2]N | 438
C-N: C#Cn1cnc([CH2])n1 + amino radical, [NH2] | 320
C-H: C#Cn1[c]nc(CN)n1 + hydrogen atom, [H] | 498
C-H: C#Cn1cnc([CH]N)n1 + hydrogen atom, [H] | 337
N-H: C#Cn1cnc(C[NH])n1 + hydrogen atom, [H] | 423

C#Cn1cnc(F)c1

C-N: [C]#C + FC1=C[N]C=N1 | 437
C-F: C#Cn1c[c]nc1 + fluorine atom, [F] | 540
C-H: [C]#Cn1cnc(F)c1 + hydrogen atom, [H] | 532
C-H: C#Cn1[c]nc(F)c1 + hydrogen atom, [H] | 498
C-H: C#Cn1[c]c(F)nc1 + hydrogen atom, [H] | 517

C#Cn1cnc(N)c1

C-N: [C]#C + NC1=C[N]C=N1 | 400
C-N: C#Cn1c[c]nc1 + amino radical, [NH2] | 457
C-H: [C]#Cn1cnc(N)c1 + hydrogen atom, [H] | 512
C-H: C#Cn1[c]nc(N)c1 + hydrogen atom, [H] | 495
N-H: C#Cn1cnc([NH])c1 + hydrogen atom, [H] | 366
C-H: C#Cn1[c]c(N)nc1 + hydrogen atom, [H] | 478